Conformers, calculated (isolated molecules, atoms numbered as in the SMILES, hydrogens last, from a machine-learned potential, ±0.1 kcal/mol):

**CC(=O)Nc1ccc2nonc2c1NCO**

| conformer | shape | ΔE (kcal/mol) |
| --- | --- | --- |
| 1 | C1-C2-N4-C5 180°; C2-N4-C5-C6 -20°; C12-C13-N14-C15 -16°; C13-N14-C15-O16 79°; N14-C15-O16-H26 -81°; hydrogen bond O16-H···N11 2.01 Å | 0.00 |
| 2 | C1-C2-N4-C5 -175°; C2-N4-C5-C6 132°; C12-C13-N14-C15 -10°; C13-N14-C15-O16 80°; N14-C15-O16-H26 -87°; hydrogen bond N14-H···O3 1.89 Å; hydrogen bond O16-H···N11 2.10 Å | 0.62 |
| 3 | C1-C2-N4-C5 -175°; C2-N4-C5-C6 9°; C12-C13-N14-C15 -89°; C13-N14-C15-O16 50°; N14-C15-O16-H26 55° | 1.88 |
| 4 | C1-C2-N4-C5 174°; C2-N4-C5-C6 -49°; C12-C13-N14-C15 17°; C13-N14-C15-O16 -85°; N14-C15-O16-H26 83°; hydrogen bond O16-H···N11 2.11 Å | 2.01 |
| 5 | C1-C2-N4-C5 -180°; C2-N4-C5-C6 -31°; C12-C13-N14-C15 134°; C13-N14-C15-O16 105°; N14-C15-O16-H26 180°; hydrogen bond N4-H···O16 2.03 Å | 2.19 |

**CC(=O)Nc1cccc(C(=O)O)c1NC(=O)c1ccc[nH]1**

| conformer | shape | ΔE (kcal/mol) |
| --- | --- | --- |
| 1 | C1-C2-N4-C5 -178°; C2-N4-C5-C6 -36°; C8-C9-C10-O11 163°; C9-C10-O12-H29 178°; C9-C13-N14-C15 -134°; hydrogen bond N4-H···O16 1.77 Å; hydrogen bond N14-H···O11 1.84 Å | 0.00 |
| 2 | C1-C2-N4-C5 177°; C2-N4-C5-C6 -31°; C8-C9-C10-O11 166°; C9-C10-O12-H29 178°; C9-C13-N14-C15 -127°; hydrogen bond N4-H···O16 1.77 Å; hydrogen bond N14-H···O11 1.91 Å; hydrogen bond N21-H···O11 2.13 Å | 2.66 |
| 3 | C1-C2-N4-C5 -13°; C2-N4-C5-C6 69°; C8-C9-C10-O11 164°; C9-C10-O12-H29 178°; C9-C13-N14-C15 -120°; hydrogen bond N14-H···O11 1.94 Å | 5.37 |
| 4 | C1-C2-N4-C5 -176°; C2-N4-C5-C6 132°; C8-C9-C10-O11 -139°; C9-C10-O12-H29 -178°; C9-C13-N14-C15 46°; hydrogen bond N14-H···O3 1.85 Å | 5.66 |

**CC(=O)Nc1cccc(C(=O)c2c[nH]nn2)n1**

| conformer | shape | ΔE (kcal/mol) |
| --- | --- | --- |
| 1 | C1-C2-N4-C5 177°; C2-N4-C5-C6 -2°; C8-C9-C10-O11 26°; C9-C10-C12-C13 -162° | 0.00 |
| 2 | C1-C2-N4-C5 179°; C2-N4-C5-C6 2°; C8-C9-C10-O11 16°; C9-C10-C12-C13 11° | 0.68 |
| 3 | C1-C2-N4-C5 178°; C2-N4-C5-C6 1°; C8-C9-C10-O11 0°; C9-C10-C12-C13 180° | 0.72 |
| 4 | C1-C2-N4-C5 178°; C2-N4-C5-C6 -1°; C8-C9-C10-O11 -152°; C9-C10-C12-C13 -173° | 0.76 |
| 5 | C1-C2-N4-C5 180°; C2-N4-C5-C6 -1°; C8-C9-C10-O11 -153°; C9-C10-C12-C13 -173° | 0.77 |

**CC(=O)Nc1cccc([C@@H](C)[C@@H]2COC[C@@H](C)C2)c1C=O**

| conformer | shape | ΔE (kcal/mol) |
| --- | --- | --- |
| 1 | C1-C2-N4-C5 -178°; C2-N4-C5-C6 0°; C8-C9-C10-C11 -68°; C9-C10-C12-C13 170°; C9-C19-C20-O21 177°; C10 on C12 axial; C17 on C16 equatorial; hydrogen bond N4-H···O21 1.77 Å | 0.00 |
| 2 | C1-C2-N4-C5 -176°; C2-N4-C5-C6 -3°; C8-C9-C10-C11 -53°; C9-C10-C12-C13 -179°; C9-C19-C20-O21 -177°; hydrogen bond N4-H···O21 1.77 Å | 5.31 |
| 3 | C1-C2-N4-C5 -178°; C2-N4-C5-C6 -1°; C8-C9-C10-C11 -86°; C9-C10-C12-C13 180°; C9-C19-C20-O21 176°; hydrogen bond N4-H···O21 1.78 Å | 5.51 |
| 4 | C1-C2-N4-C5 178°; C2-N4-C5-C6 3°; C8-C9-C10-C11 -24°; C9-C10-C12-C13 -55°; C9-C19-C20-O21 175°; hydrogen bond N4-H···O21 1.78 Å | 5.76 |
| 5 | C1-C2-N4-C5 178°; C2-N4-C5-C6 -1°; C8-C9-C10-C11 113°; C9-C10-C12-C13 173°; C9-C19-C20-O21 -176°; hydrogen bond N4-H···O21 1.78 Å | 6.44 |